Geometry (computed, gas phase, Å, at the energy minimum)

**Nc1ccc(CS)cc1, C7H9NS**

Rotational constants (GHz): 3.939, 0.686, 0.635

18
Nc1ccc(CS)cc1 C7H9NS
C -0.4283 -1.0336 1.1867
C -0.3858 -0.9857 -1.2133
C 0.3643 0.1832 -1.1677
H -0.6520 -1.4202 -2.1683
S 0.5158 3.4948 0.5318
C 0.7283 0.7615 0.0447
H -0.4388 3.3017 -0.3850
H 0.5725 0.5731 2.1763
H -2.0451 -3.0003 0.7471
C 0.3158 0.1343 1.2207
H -0.7305 -1.5090 2.1109
N -1.4846 -2.8211 -0.0691
H 0.6709 0.6507 -2.0952
C 1.5134 2.0356 0.0764
H -2.0093 -2.9737 -0.9138
H 2.2934 1.9997 0.8361
H 1.9909 2.2183 -0.8837
C -0.7910 -1.6094 -0.0345

**C=C[C@H](CF)C[C@H](O)C=C, C8H13FO**

Rotational constants (GHz): 1.790, 0.734, 0.640

23
C=C[C@H](CF)C[C@H](O)C=C C8H13FO
C -1.4564 1.0205 1.8672
H -0.6299 1.3521 -0.0608
H -1.1167 -1.0747 0.1877
H -0.3243 -0.7860 -2.3315
C 0.5297 -0.3231 -1.8481
H 0.0983 -1.1747 1.4597
H 2.0087 -2.5493 -1.3720
C 0.9189 -0.8887 -0.5144
C -0.1713 -0.6559 0.5357
H 0.8379 1.0627 -3.4058
C 1.2353 -2.3664 -0.6271
C -0.3724 0.8132 0.8569
O 0.8784 1.2903 1.3603
H -3.3032 1.8967 2.3922
F 0.1022 -3.0716 -1.0255
H -2.6833 2.2589 0.6893
H 1.8337 -0.3963 -0.1750
C 1.1569 0.6904 -2.4430
H 1.5467 -2.7730 0.3355
H 0.7554 2.2036 1.6275
H 2.0058 1.1733 -1.9761
H -1.3131 0.5321 2.8254
C -2.5372 1.7661 1.6420